Geometry and vibrations, computed (isolated molecules, Å, at the energy minimum):

COCC/C(O)=C\c1ccncc1, C10H13NO2:

26
COCC/C(O)=C\c1ccncc1
H -3.826 -2.157 -2.105
N 4.373 1.095 0.081
H -1.429 -1.869 -1.800
H 0.392 -0.945 -0.530
C 3.744 -0.046 0.371
H 1.993 -1.090 1.016
H -4.870 -1.631 -0.766
C 2.410 -0.130 0.749
C -3.975 -1.397 -1.335
H -1.752 -0.134 -1.611
H -0.087 1.911 1.816
H -2.577 -0.242 0.960
C 3.642 2.211 0.182
O -1.971 0.375 1.396
H -0.585 -1.928 0.559
C -1.661 -1.084 -1.073
H -4.090 -0.422 -1.814
C -0.568 -1.002 -0.022
C 2.304 2.232 0.545
H 4.344 -0.946 0.312
O -2.890 -1.388 -0.428
C 1.639 1.034 0.825
C 0.231 1.065 1.220
H 1.775 3.173 0.603
H 4.157 3.136 -0.043
C -0.724 0.180 0.891

Harmonic vibrations (cm^-1): 28, 63, 73, 98, 127, 154, 222, 240, 252, 312, 346, 367, 392, 451, 482, 534, 637, 644, 656, 679, 753, 787, 828, 862, 867, 888, 906, 981, 992, 1002, 1008, 1038, 1091, 1094, 1108, 1160, 1188, 1193, 1212, 1242, 1254, 1268, 1276, 1309, 1322, 1359, 1383, 1419, 1442, 1466, 1475, 1484, 1502, 1513, 1529, 1534, 1591, 1645, 1733, 3000, 3012, 3036, 3051, 3076, 3127, 3152, 3168, 3170, 3171, 3194, 3200, 3655
Zero-point energy: 571 kJ/mol
Entropy at 298.15 K (vibrations below 60 cm^-1 counted as 60): 465.2 J/(mol K)
Rotational constants (GHz): 2.134, 0.333, 0.311

COc1ccc(/C=C(/O)CB(O)O)cc1, C10H13BO4:

28
COc1ccc(/C=C(/O)CB(O)O)cc1
C -1.079 -0.477 2.357
H 1.701 3.679 -4.055
C 0.914 1.130 -1.276
H -0.980 -2.867 -0.187
C 0.532 0.143 -0.367
H -0.185 -2.362 3.889
O 0.746 0.648 3.715
C -0.948 -0.798 -1.990
H -2.040 -0.408 2.879
O 0.357 -1.619 4.173
B 0.056 -0.498 3.462
C 0.355 1.146 -2.549
C -0.414 -0.825 -0.693
C -0.841 -1.877 0.240
H 1.652 1.859 -0.980
H -0.991 0.397 1.718
H -1.676 -1.546 -2.276
C -1.111 -1.724 1.542
O -1.475 -2.797 2.333
C -0.577 0.169 -2.904
H -0.997 0.191 -3.899
O 0.656 2.057 -3.513
C 1.600 3.053 -3.175
H 2.568 2.613 -2.929
H 1.253 3.658 -2.336
H -1.464 -3.594 1.796
H 1.386 0.521 4.419
H 1.004 0.129 0.607

Harmonic vibrations (cm^-1): 30, 37, 48, 66, 104, 124, 180, 201, 256, 267, 303, 329, 344, 401, 426, 438, 444, 460, 499, 508, 534, 587, 603, 632, 654, 695, 730, 789, 808, 812, 827, 845, 863, 886, 911, 958, 977, 1030, 1038, 1083, 1098, 1124, 1128, 1183, 1198, 1204, 1212, 1223, 1235, 1271, 1287, 1336, 1342, 1383, 1422, 1443, 1454, 1466, 1480, 1506, 1518, 1555, 1621, 1663, 1725, 3020, 3021, 3089, 3122, 3140, 3157, 3177, 3188, 3207, 3220, 3794, 3820, 3847
Zero-point energy: 590 kJ/mol
Entropy at 298.15 K (vibrations below 60 cm^-1 counted as 60): 507.3 J/(mol K)
Rotational constants (GHz): 1.139, 0.281, 0.232

COc1ccc(/C=C(\O)CB(O)O)cc1, C10H13BO4:

28
COc1ccc(/C=C(\O)CB(O)O)cc1
C 0.733 -1.423 -0.079
H 3.103 2.437 -1.093
C 2.216 1.992 -0.665
C 0.540 5.037 0.364
O -1.501 -1.429 -0.918
H -1.309 -0.486 -0.980
H -0.929 0.482 0.959
C -0.564 -3.552 -0.449
O 1.501 4.166 -0.199
H 0.924 6.040 0.217
H -2.549 -5.505 1.430
H -0.662 2.908 0.888
C -0.375 -2.074 -0.459
C 2.041 0.623 -0.643
C 0.097 2.285 0.443
H 0.348 -4.038 -0.111
H 1.586 -2.026 0.200
H 2.803 -0.017 -1.066
B -1.801 -4.046 0.410
O -1.738 -5.287 0.966
C 1.239 2.835 -0.127
C -0.061 0.897 0.464
H -2.855 -2.459 0.127
O -2.926 -3.301 0.588
H -0.425 4.939 -0.137
H -0.740 -3.884 -1.478
H 0.414 4.848 1.432
C 0.892 0.041 -0.086

Harmonic vibrations (cm^-1): 33, 36, 52, 69, 94, 114, 186, 197, 250, 267, 277, 333, 351, 390, 424, 434, 444, 490, 519, 529, 557, 594, 613, 645, 684, 706, 731, 771, 792, 811, 832, 844, 868, 890, 912, 960, 982, 1030, 1036, 1082, 1108, 1126, 1150, 1164, 1183, 1195, 1214, 1224, 1238, 1286, 1329, 1336, 1349, 1373, 1395, 1441, 1451, 1454, 1480, 1507, 1518, 1553, 1618, 1662, 1728, 3015, 3022, 3090, 3120, 3160, 3170, 3182, 3189, 3206, 3220, 3754, 3788, 3852
Zero-point energy: 590 kJ/mol
Entropy at 298.15 K (vibrations below 60 cm^-1 counted as 60): 507.6 J/(mol K)
Rotational constants (GHz): 1.852, 0.215, 0.200

COc1ccc(/C=C(/O)CC(C)=O)cc1, C12H14O3:

29
COc1ccc(/C=C(/O)CC(C)=O)cc1
C 2.456 0.532 -4.079
C 0.611 -0.170 -2.781
H -2.476 0.418 3.566
H -2.092 -1.663 -1.394
C -1.295 -0.944 -1.529
H 0.306 0.313 1.576
H -3.172 0.118 0.270
O 1.415 -0.397 -3.855
O -2.825 0.625 2.686
C -2.119 0.230 0.500
C 0.969 -1.266 3.540
O -1.034 -0.372 4.462
H -0.235 1.559 2.706
H -0.043 1.883 -0.178
C -0.425 -1.089 -2.593
C -0.424 0.541 2.347
C 0.752 0.895 -1.899
C -0.140 1.027 -0.833
C -1.164 0.110 -0.612
H 1.032 -1.824 4.469
H 0.901 -1.950 2.693
C -0.236 -0.375 3.544
H 3.155 0.553 -3.242
H 2.061 1.536 -4.246
H -0.526 -1.905 -3.293
C -1.818 0.455 1.787
H 1.868 -0.668 3.394
H 1.527 1.634 -2.034
H 2.971 0.194 -4.972

Harmonic vibrations (cm^-1): 14, 35, 47, 70, 102, 105, 159, 179, 230, 251, 261, 318, 330, 356, 409, 430, 450, 490, 499, 508, 534, 589, 637, 645, 659, 729, 785, 818, 824, 835, 849, 865, 905, 937, 955, 980, 1005, 1031, 1052, 1083, 1124, 1180, 1183, 1194, 1204, 1214, 1226, 1276, 1284, 1306, 1333, 1337, 1352, 1401, 1438, 1454, 1466, 1472, 1480, 1483, 1506, 1518, 1554, 1619, 1662, 1733, 1760, 3020, 3024, 3042, 3087, 3112, 3139, 3157, 3165, 3169, 3179, 3179, 3204, 3218, 3650
Zero-point energy: 622 kJ/mol
Entropy at 298.15 K (vibrations below 60 cm^-1 counted as 60): 511.7 J/(mol K)
Rotational constants (GHz): 1.245, 0.263, 0.240